Isomers (calculated, isolated molecules, 298.15 K)

**C13H18N2OS (±0.012 eV)**

{"isomer": "CCOc1cnccc1/C=N\\C1CCSCC1", "delta_h_relative_to_the_lowest_isomer_listed_ev": 0.208}
{"isomer": "CCOc1cnccc1/C=N/C1CCSCC1", "delta_h_relative_to_the_lowest_isomer_listed_ev": 0.000}

**C8H14O4 (±0.01 eV)**

{"isomer": "C[C@H](CCO)OC(=O)C[C@@H]1CO1", "delta_h_relative_to_the_lowest_isomer_listed_ev": 0.000}
{"isomer": "C[C@H](CCO)OC(=O)C[C@H]1CO1", "delta_h_relative_to_the_lowest_isomer_listed_ev": 0.044}

**C6H5F3N4O2 (±0.03 eV)**

{"isomer": "COc1cnnc(C(=O)NC(F)(F)F)n1", "delta_h_relative_to_the_lowest_isomer_listed_ev": 0.267}
{"isomer": "CC(=O)Nc1cnc(OC(F)(F)F)nn1", "delta_h_relative_to_the_lowest_isomer_listed_ev": 0.000}
{"isomer": "NNc1ncc(OC(F)(F)F)c(C=O)n1", "delta_h_relative_to_the_lowest_isomer_listed_ev": 0.688}

**C8H14O2S (±0.009 eV)**

{"isomer": "COC(=O)[C@H]1CC[C@@H](SC)C1", "delta_h_relative_to_the_lowest_isomer_listed_ev": 0.000}
{"isomer": "COC(=O)[C@H]1CC[C@H](SC)C1", "delta_h_relative_to_the_lowest_isomer_listed_ev": 0.031}

**C13H16O3 (±0.011 eV)**

{"isomer": "O=C1OC[C@H](CCO)[C@H]1Cc1ccccc1", "delta_h_relative_to_the_lowest_isomer_listed_ev": 0.000}
{"isomer": "O=C1OC[C@H](CCO)[C@@H]1Cc1ccccc1", "delta_h_relative_to_the_lowest_isomer_listed_ev": 0.102}

**C14H22N4O3S (±0.04 eV)**

{"isomer": "CC(=O)NC1(CNC(=O)c2cnc(O[C@H](C)CN)s2)CCC1", "delta_h_relative_to_the_lowest_isomer_listed_ev": 0.000}
{"isomer": "CN[C@H]1CC[C@H]2[C@@H](C1)[C@@H]2NC(=O)n1c(S(C)(=O)=O)cnc1C", "delta_h_relative_to_the_lowest_isomer_listed_ev": 0.982}
{"isomer": "CC(C)(c1sccc1/C=C/C=N/O)[C@](C)(CNN)C[N+](=O)[O-]", "delta_h_relative_to_the_lowest_isomer_listed_ev": 6.038}
{"isomer": "O=S(=O)(Nc1nnno1)[C@H]1CCCC[C@@H]2CC[C@H]3CCC[C@@]231", "delta_h_relative_to_the_lowest_isomer_listed_ev": 2.235}
{"isomer": "O=S(=O)(N[C@H]1CCc2[nH]ncc21)[C@H]1C[C@H]2COCC[C@@H]2CN1", "delta_h_relative_to_the_lowest_isomer_listed_ev": 1.277}
{"isomer": "CC[C@](C)(N)c1nc(C#N)c(C)c(OC(C)(C)S(C)(=O)=O)n1", "delta_h_relative_to_the_lowest_isomer_listed_ev": 0.288}
{"isomer": "CC(C)(CNC(=O)c1c[nH]c(CN)c1)[C@H]1CCS[C@@H]1[N+](=O)[O-]", "delta_h_relative_to_the_lowest_isomer_listed_ev": 2.042}
{"isomer": "C[C@H](O[C@]12NC[C@H](S)C[C@H]1[C@H]2CO)N(N)/C=C/c1ncco1", "delta_h_relative_to_the_lowest_isomer_listed_ev": 3.009}